**Bond strengths, computed (isolated molecules, 298.15 K, machine-learned potential, ±2 kJ/mol)**

NCc1ccc2ccc(CN)nc2c1

| bond | radicals formed | bond dissociation enthalpy (kJ/mol) |
| --- | --- | --- |
| C-H | NCc1[c]c2nc(CN)ccc2cc1 + hydrogen atom ([H]) | 480 |
| C-H | NCc1[c]cc2ccc(CN)nc2c1 + hydrogen atom ([H]) | 473 |
| C-H | NCc1ccc2c[c]c(CN)nc2c1 + hydrogen atom ([H]) | 472 |
| C-H | NCc1c[c]c2ccc(CN)nc2c1 + hydrogen atom ([H]) | 471 |
| C-H | NCc1ccc2[c]cc(CN)nc2c1 + hydrogen atom ([H]) | 469 |
| N-H | [NH]Cc1ccc2ccc(CN)nc2c1 + hydrogen atom ([H]) | 420 |
| N-H | [NH]Cc1ccc2ccc(CN)cc2n1 + hydrogen atom ([H]) | 417 |
| C-C | [CH2]N + NCc1ccc2cc[c]cc2n1 | 401 |
| C-C | NCc1ccc2cc[c]nc2c1 + [CH2]N | 383 |
| C-H | N[CH]c1ccc2ccc(CN)nc2c1 + hydrogen atom ([H]) | 334 |
| C-H | N[CH]c1ccc2ccc(CN)cc2n1 + hydrogen atom ([H]) | 316 |
| C-N | [CH2]c1ccc2ccc(CN)cc2n1 + amino radical ([NH2]) | 312 |
| C-N | amino radical ([NH2]) + [CH2]c1ccc2ccc(CN)nc2c1 | 304 |

CC(=O)CC(=O)C=CCC(=O)O

| bond | radicals formed | bond dissociation enthalpy (kJ/mol) |
| --- | --- | --- |
| C-H | CC(=O)CC(=O)[C]=CCC(=O)O + hydrogen atom ([H]) | 470 |
| C-O | CC(=O)CC(=O)C=CC[C]=O + hydroxyl radical ([OH]) | 463 |
| O-H | CC(=O)CC(=O)C=CCC([O])=O + hydrogen atom ([H]) | 462 |
| C-H | CC(=O)CC(=O)C=[C]CC(=O)O + hydrogen atom ([H]) | 458 |
| C-C | CC(=O)C[C]=O + [CH]=CCC(=O)O | 410 |
| C-C | [CH]=CC(=O)CC(C)=O + [CH2]C(=O)O | 407 |
| C-H | [CH2]C(=O)CC(=O)C=CCC(=O)O + hydrogen atom ([H]) | 402 |
| C-H | CC(=O)[CH]C(=O)C=CCC(=O)O + hydrogen atom ([H]) | 389 |
| C-C | methyl radical ([CH3]) + O=[C]CC(=O)C=CCC(=O)O | 359 |
| C-H | CC(=O)CC(=O)C=C[CH]C(=O)O + hydrogen atom ([H]) | 340 |
| C-C | [CH2]C(C)=O + O=[C]C=CCC(=O)O | 326 |
| C-C | acetyl radical (C[C]=O) + [CH2]C(=O)C=CCC(=O)O | 324 |
| C-C | [CH2]C=CC(=O)CC(C)=O + O=[C]O | 314 |

C=CC=Cc1ccc([N+](=O)[O-])cc1

| bond | radicals formed | bond dissociation enthalpy (kJ/mol) |
| --- | --- | --- |
| C-C | [CH]=CC=C + O=[N+]([O-])c1cc[c]cc1 | 498 |
| C-C | vinyl radical ([CH]=C) + [CH]=Cc1ccc([N+](=O)[O-])cc1 | 489 |
| C-H | C=CC=Cc1c[c]c([N+](=O)[O-])cc1 + hydrogen atom ([H]) | 483 |
| C-H | C=CC=Cc1[c]cc([N+](=O)[O-])cc1 + hydrogen atom ([H]) | 472 |
| C-H | [CH]=CC=Cc1ccc([N+](=O)[O-])cc1 + hydrogen atom ([H]) | 469 |
| C-H | C=CC=[C]c1ccc([N+](=O)[O-])cc1 + hydrogen atom ([H]) | 437 |
| C-H | C=C[C]=Cc1ccc([N+](=O)[O-])cc1 + hydrogen atom ([H]) | 428 |
| C-H | C=[C]C=Cc1ccc([N+](=O)[O-])cc1 + hydrogen atom ([H]) | 403 |
| C-N | C=CC=Cc1cc[c]cc1 + O=[N+][O-] | 311 |

FC(F)(F)c1ccccc1C(F)(F)F

| bond | radicals formed | bond dissociation enthalpy (kJ/mol) |
| --- | --- | --- |
| C-F | fluorine atom ([F]) + F[C](F)c1ccccc1C(F)(F)F | 491 |
| C-H | FC(F)(F)c1[c]cccc1C(F)(F)F + hydrogen atom ([H]) | 478 |
| C-H | FC(F)(F)c1c[c]ccc1C(F)(F)F + hydrogen atom ([H]) | 476 |
| C-C | F[C](F)F + FC(F)(F)c1[c]cccc1 | 442 |